## Bond lengths and angles, computed (gas phase, atoms numbered as in the SMILES, hydrogens last)

### O=C(Nc1ccncc1)[C@@H]1C[C@H](Oc2ccno2)O1

bond: length (Å)
O1=C2: 1.215
C2-N3: 1.358
N3-C4: 1.398
C4:C5: 1.392
C5:C6: 1.391
C6:N7: 1.334
N7:C8: 1.337
C8:C9: 1.385
C2-C10: 1.516
C10-C11: 1.538
C11-C12: 1.521
C12-O13: 1.409
O13-C14: 1.336
C14:C15: 1.359
C15:C16: 1.419
C16:N17: 1.306
N17:O18: 1.406
C12-O19: 1.427
C9:C4: 1.394
O19-C10: 1.452
O18:C14: 1.329
N3-H20: 1.009
C5-H21: 1.076
C6-H22: 1.082
C8-H23: 1.082
C9-H24: 1.082
C10-H25: 1.087
C11-H26: 1.084
C11-H27: 1.085
C12-H28: 1.089
C15-H29: 1.073
C16-H30: 1.077

angle: value (degrees)
O1-C2-N3: 126.7
O1-C2-C10: 119.3
N3-C2-C10: 113.9
C2-N3-C4: 128.1
N3-C4-C5: 123.8
N3-C4-C9: 117.9
C5-C4-C9: 118.3
C4-C5-C6: 117.7
C5-C6-N7: 125.0
C6-N7-C8: 116.2
N7-C8-C9: 124.0
C8-C9-C4: 118.8
C2-C10-C11: 114.9
C2-C10-O19: 114.4

### CP(C)/C=C(/O)C[C@@H]1CO1

bond: length (Å)
C1-P2: 1.839
P2-C3: 1.839
P2-C4: 1.801
C4=C5: 1.342
C5-O6: 1.361
C5-C7: 1.502
C7-C8: 1.507
C8-C9: 1.459
C9-O10: 1.442
O10-C8: 1.441
C1-H11: 1.090
C1-H12: 1.089
C1-H13: 1.091
C3-H14: 1.089
C3-H15: 1.090
C3-H16: 1.091
C4-H17: 1.088
O6-H18: 0.970
C7-H19: 1.094
C7-H20: 1.089
C8-H21: 1.084
C9-H22: 1.081
C9-H23: 1.083

angle: value (degrees)
C1-P2-C3: 98.3
C1-P2-C4: 99.6
C3-P2-C4: 99.5
P2-C4-C5: 124.5
C4-C5-O6: 119.1
C4-C5-C7: 125.5
O6-C5-C7: 115.3
C5-C7-C8: 114.3
C7-C8-C9: 123.0
C7-C8-O10: 116.4
C9-C8-O10: 59.6
C8-C9-O10: 59.6
C9-O10-C8: 60.8